## Calculated bond strengths (isolated molecules, 298.15 K, ±0.02 eV)

### C#Cc1ccnc(CC)n1

bond,radicals formed,bond dissociation enthalpy (eV)
C-C,C#Cc1ccnc([CH2])n1 + [CH3],3.490
C-H,C#Cc1ccnc([CH]C)n1 + [H],3.832
C-C,C#Cc1ccn[c]n1 + [CH2]C,4.419
C-H,C#Cc1ccnc(C[CH2])n1 + [H],4.430
C-H,C#Cc1c[c]nc(CC)n1 + [H],4.624
C-H,C#Cc1[c]cnc(CC)n1 + [H],4.999
C-C,[C]#C + CCc1n[c]ccn1,5.711
C-H,[C]#Cc1ccnc(CC)n1 + [H],5.800

### CP(C)(=O)c1ccc(CO)cc1

bond,radicals formed,bond dissociation enthalpy (eV)
C-O,[CH2]c1ccc(P(C)(C)=O)cc1 + [OH],3.514
C-H,CP(C)(=O)c1ccc([CH]O)cc1 + [H],3.573
C-P,[CH3] + C[P](=O)c1ccc(CO)cc1,3.702
C-P,C[P](C)=O + OCc1cc[c]cc1,4.226
C-C,CP(C)(=O)c1cc[c]cc1 + [CH2]O,4.304
C-H,[CH2]P(C)(=O)c1ccc(CO)cc1 + [H],4.460
O-H,CP(C)(=O)c1ccc(C[O])cc1 + [H],4.555
C-H,CP(C)(=O)c1[c]cc(CO)cc1 + [H],4.826
C-H,CP(C)(=O)c1c[c]c(CO)cc1 + [H],4.886